Tautomeric equilibria, calculated (gas phase, 298.15 K, ±0.02 eV)

tautomer A,tautomer B,ΔH (A to B) (eV),ΔG (A to B) (eV),B at equilibrium (%)
N=C1C=CC(C=CC(=O)O)=CC1,Nc1ccc(C=CC(=O)O)cc1,-1.169,-1.152,>99
N=C1C=CC(=CCC(=O)O)C=C1,Nc1ccc(C=CC(=O)O)cc1,-0.919,-0.913,>99
N=C1C=CC(=CC=C(O)O)C=C1,Nc1ccc(C=CC(=O)O)cc1,-1.661,-1.655,>99
CSc1cc(CO)n[nH]1,CSc1cc(CO)[nH]n1,-0.013,0.000,50
CSC(O)=Cc1ccc(C)cc1,CSC(=O)Cc1ccc(C)cc1,-0.722,-0.728,>99